Bond lengths and angles (calculated, isolated molecules, atoms numbered as in the SMILES, hydrogens last):

CC(=O)N/C=C/C=C/C=C\c1ccco1

bond: length (Å)
C1-C2: 1.507
C2=O3: 1.214
C2-N4: 1.374
N4-C5: 1.389
C5=C6: 1.344
C6-C7: 1.441
C7=C8: 1.351
C8-C9: 1.442
C9=C10: 1.353
C10-C11: 1.440
C11:C12: 1.367
C12:C13: 1.427
C13:C14: 1.355
C14:O15: 1.359
O15:C11: 1.366

angle: value (degrees)
C1-C2-O3: 122.7
C1-C2-N4: 115.0
O3-C2-N4: 122.2
C2-N4-C5: 122.8
N4-C5-C6: 123.4
C5-C6-C7: 122.9
C6-C7-C8: 123.4
C7-C8-C9: 122.3
C8-C9-C10: 127.8
C9-C10-C11: 129.4
C10-C11-C12: 130.0
C10-C11-O15: 120.6
C12-C11-O15: 109.4
C11-C12-C13: 106.8

CC(=O)N/C=C/C=C\C=C\c1ccco1

bond: length (Å)
C1-C2: 1.507
C2=O3: 1.214
C2-N4: 1.375
N4-C5: 1.388
C5=C6: 1.344
C6-C7: 1.444
C7=C8: 1.353
C8-C9: 1.442
C9=C10: 1.349
C10-C11: 1.438
C11:C12: 1.365
C12:C13: 1.428
C13:C14: 1.355
C14:O15: 1.360
O15:C11: 1.365

angle: value (degrees)
C1-C2-O3: 122.9
C1-C2-N4: 114.9
O3-C2-N4: 122.2
C2-N4-C5: 122.6
N4-C5-C6: 123.8
C5-C6-C7: 121.6
C6-C7-C8: 126.3
C7-C8-C9: 125.9
C8-C9-C10: 122.8
C9-C10-C11: 124.8
C10-C11-C12: 131.8
C10-C11-O15: 118.5
C12-C11-O15: 109.7
C11-C12-C13: 106.6